## Conformers of COCNC(=O)NCC#N (computed, gas phase, atoms numbered as in the SMILES, hydrogens last, ±0.1 kcal/mol)

conformer	shape	ΔE (kcal/mol)
1	C1-O2-C3-N4 67°; O2-C3-N4-C5 69°; C3-N4-C5-O6 167°; N4-C5-N7-C8 -170°; C5-N7-C8-C9 83°; hydrogen bond N7-H···O2 2.12 Å	0.00
2	C1-O2-C3-N4 68°; O2-C3-N4-C5 73°; C3-N4-C5-O6 161°; N4-C5-N7-C8 -175°; C5-N7-C8-C9 -135°; hydrogen bond N7-H···O2 2.13 Å	0.63
3	C1-O2-C3-N4 -67°; O2-C3-N4-C5 -72°; C3-N4-C5-O6 -165°; N4-C5-N7-C8 173°; C5-N7-C8-C9 157°; hydrogen bond N7-H···O2 2.16 Å	0.65
4	C1-O2-C3-N4 -177°; O2-C3-N4-C5 68°; C3-N4-C5-O6 173°; N4-C5-N7-C8 -175°; C5-N7-C8-C9 -168°; hydrogen bond N7-H···O2 2.15 Å	1.78
5	C1-O2-C3-N4 -179°; O2-C3-N4-C5 68°; C3-N4-C5-O6 173°; N4-C5-N7-C8 -174°; C5-N7-C8-C9 80°; hydrogen bond N7-H···O2 2.16 Å	1.96